Geometry and vibrations (calculated, gas phase, Å, at the energy minimum):

O=[N+]([O-])c1ccc([C@@H]2CC[C@H]2Br)cc1, C10H10BrNO2:

Vibrational wavenumbers, cm⁻¹: 18, 55, 58, 68, 144, 157, 198, 262, 289, 304, 373, 415, 441, 504, 506, 535, 638, 648, 708, 718, 763, 788, 854, 860, 871, 878, 928, 951, 986, 999, 1001, 1025, 1036, 1087, 1106, 1125, 1134, 1200, 1205, 1213, 1244, 1248, 1260, 1269, 1291, 1323, 1344, 1380, 1388, 1437, 1489, 1507, 1538, 1583, 1651, 1652, 3052, 3072, 3085, 3113, 3136, 3154, 3188, 3189, 3234, 3234
Zero-point energy: 485 kJ/mol
Entropy at 298.15 K (vibrations below 60 cm^-1 counted as 60): 476.0 J/(mol K)
Rotational constants (GHz): 1.213, 0.214, 0.185

24
O=[N+]([O-])c1ccc([C@@H]2CC[C@H]2Br)cc1
C -0.623 1.061 -0.781
H -0.055 1.537 -1.570
H 2.018 0.867 0.698
H 3.530 -1.881 -1.215
Br 2.711 -1.594 2.253
C -0.710 -0.346 1.170
H 4.074 -0.522 -0.203
N -4.159 0.801 0.355
C 2.234 -0.010 -1.274
C 2.137 -1.265 0.433
O -4.681 1.509 -0.494
C 0.035 0.271 0.163
H 2.659 0.900 -1.691
H 1.588 -0.484 -2.012
C 3.209 -1.024 -0.632
C -1.998 1.243 -0.726
H -0.209 -0.959 1.908
C 1.520 0.101 0.098
C -2.705 0.617 0.287
C -2.086 -0.179 1.239
O -4.761 0.237 1.257
H -2.677 -0.649 2.008
H -2.521 1.850 -1.447
H 1.469 -2.083 0.176

O=[N+]([O-])c1ccc([C@@H]2CC[C@@H]2CF)cc1, C11H12FNO2:

Vibrational wavenumbers, cm⁻¹: 22, 50, 61, 92, 137, 150, 185, 225, 259, 295, 312, 384, 419, 468, 502, 518, 535, 638, 658, 707, 720, 759, 770, 793, 851, 865, 872, 896, 911, 955, 983, 993, 996, 1001, 1026, 1035, 1074, 1115, 1134, 1135, 1145, 1203, 1213, 1235, 1245, 1252, 1271, 1276, 1309, 1322, 1346, 1373, 1386, 1389, 1420, 1451, 1483, 1505, 1511, 1537, 1583, 1648, 1653, 3049, 3054, 3068, 3078, 3085, 3107, 3131, 3149, 3180, 3217, 3233, 3234
Zero-point energy: 567 kJ/mol
Entropy at 298.15 K (vibrations below 60 cm^-1 counted as 60): 477.0 J/(mol K)
Rotational constants (GHz): 1.543, 0.295, 0.276

27
O=[N+]([O-])c1ccc([C@@H]2CC[C@@H]2CF)cc1
C -0.080 1.720 1.533
C 0.398 -0.460 0.100
O 0.018 -2.551 -4.346
C 1.689 -0.664 -0.398
H -0.405 1.551 3.697
H 0.796 2.346 1.706
C 1.903 -1.238 -1.643
H -1.024 3.384 0.564
C -0.958 1.412 2.771
H 2.541 -0.375 0.204
C 0.228 0.190 1.440
N 1.008 -2.228 -3.706
C -0.688 -0.851 -0.686
O 2.161 -2.380 -4.083
H -1.695 -0.694 -0.332
H -1.327 -1.738 -2.547
C -0.496 -1.431 -1.933
C 0.799 -1.613 -2.390
H -1.898 -0.276 1.752
H -0.288 2.215 -0.560
H 2.895 -1.402 -2.032
C -0.832 2.327 0.379
F -2.074 1.715 0.210
H -0.892 -0.830 3.105
H 1.132 0.008 2.024
H -1.909 1.935 2.835
C -1.004 -0.070 2.335

O=[N+]([O-])c1ccc([C@@H]2CC[C@H]2CF)cc1, C11H12FNO2:

Vibrational wavenumbers, cm⁻¹: 26, 45, 59, 70, 123, 144, 170, 221, 247, 285, 317, 376, 418, 460, 515, 527, 544, 639, 645, 678, 705, 758, 769, 804, 851, 865, 870, 904, 923, 943, 968, 986, 993, 998, 1034, 1051, 1103, 1124, 1134, 1141, 1157, 1199, 1223, 1232, 1244, 1254, 1265, 1267, 1302, 1321, 1344, 1371, 1386, 1405, 1418, 1455, 1491, 1509, 1515, 1536, 1583, 1649, 1653, 3044, 3056, 3067, 3076, 3077, 3102, 3127, 3141, 3183, 3187, 3233, 3233
Zero-point energy: 567 kJ/mol
Entropy at 298.15 K (vibrations below 60 cm^-1 counted as 60): 483.0 J/(mol K)
Rotational constants (GHz): 1.543, 0.260, 0.243

27
O=[N+]([O-])c1ccc([C@@H]2CC[C@H]2CF)cc1
H 3.116 -0.178 -2.196
H -2.729 -0.244 2.834
H -1.127 2.623 2.810
C 1.680 -0.270 -0.582
C 1.098 -0.261 -2.891
H -0.730 -2.310 2.156
H -1.146 -0.327 3.639
C 0.331 -0.339 -0.229
C -0.075 -0.363 1.210
C -1.115 -1.389 1.725
C -0.626 -0.366 -1.249
F 0.537 1.625 3.324
H 0.160 2.552 1.584
H -0.980 -0.350 -3.379
C -1.655 -0.300 2.677
H -1.842 -1.631 0.951
C 2.076 -0.230 -1.912
N 1.501 -0.222 -4.301
O 0.617 -0.245 -5.145
H 2.429 -0.247 0.198
C -1.008 0.752 1.752
H 0.812 -0.404 1.843
H -1.710 1.059 0.972
O 2.697 -0.169 -4.548
C -0.380 1.982 2.341
H -1.678 -0.421 -1.000
C -0.253 -0.328 -2.583

O=[N+]([O-])c1ccc([C@@H]2CC[C@@H]2Cl)cc1, C10H10ClNO2:

Vibrational wavenumbers, cm⁻¹: 31, 48, 58, 109, 132, 192, 261, 275, 314, 334, 417, 423, 430, 522, 538, 575, 637, 663, 712, 738, 763, 782, 848, 865, 869, 881, 926, 943, 984, 992, 995, 1034, 1046, 1054, 1099, 1130, 1136, 1182, 1204, 1230, 1241, 1258, 1266, 1273, 1310, 1328, 1346, 1376, 1387, 1447, 1491, 1509, 1538, 1584, 1650, 1655, 3081, 3083, 3089, 3115, 3136, 3150, 3187, 3202, 3235, 3235
Zero-point energy: 488 kJ/mol
Entropy at 298.15 K (vibrations below 60 cm^-1 counted as 60): 459.6 J/(mol K)
Rotational constants (GHz): 1.353, 0.319, 0.298

24
O=[N+]([O-])c1ccc([C@@H]2CC[C@@H]2Cl)cc1
C 0.013 -0.482 0.128
C -1.384 -1.136 -1.745
C 2.513 0.019 0.480
C 1.242 -0.754 0.947
H -1.623 -1.801 -2.560
H 3.405 -0.561 0.694
O -3.563 -0.591 -3.258
H 0.461 0.374 2.744
Cl 2.637 0.538 -1.209
C -0.287 -1.350 -0.926
C -2.186 -0.033 -1.498
H 1.391 -1.830 1.012
C -0.819 0.616 0.346
H 1.955 -0.538 3.003
C -1.923 0.850 -0.464
H 3.117 1.488 2.065
H -2.573 1.695 -0.305
O -4.041 1.185 -2.116
C 2.252 1.081 1.550
H 1.652 1.894 1.145
H -0.618 1.305 1.154
N -3.352 0.205 -2.356
H 0.352 -2.203 -1.107
C 1.380 0.031 2.276

O=[N+]([O-])c1ccc([C@@H]2CC[C@H]2[N+](=O)[O-])cc1, C10H10N2O4:

Vibrational wavenumbers, cm⁻¹: 22, 31, 55, 59, 75, 136, 163, 196, 258, 295, 300, 388, 415, 423, 472, 504, 533, 553, 637, 660, 705, 714, 738, 764, 805, 841, 854, 868, 872, 926, 942, 967, 987, 1001, 1027, 1035, 1043, 1109, 1126, 1134, 1136, 1203, 1221, 1241, 1252, 1254, 1271, 1275, 1321, 1339, 1346, 1382, 1388, 1404, 1438, 1489, 1510, 1539, 1585, 1608, 1652, 1654, 3056, 3076, 3096, 3141, 3143, 3166, 3183, 3188, 3235, 3235
Zero-point energy: 518 kJ/mol
Entropy at 298.15 K (vibrations below 60 cm^-1 counted as 60): 495.0 J/(mol K)
Rotational constants (GHz): 1.286, 0.251, 0.218

26
O=[N+]([O-])c1ccc([C@@H]2CC[C@H]2[N+](=O)[O-])cc1
O -2.293 2.656 -3.821
O -1.707 4.168 -2.385
C -1.152 0.666 -2.389
N -1.754 3.015 -2.785
C 0.591 -2.471 1.998
C -0.499 2.358 -0.776
C 0.646 -0.942 1.957
C -1.114 1.983 -1.960
H 1.595 -2.874 2.100
H 1.808 -1.101 0.162
C 0.141 -2.437 0.520
O 2.883 -0.802 2.566
C 0.750 -1.017 0.421
H -0.073 -2.917 2.732
C -0.549 -0.303 -1.600
C 0.084 0.039 -0.405
H -0.498 3.395 -0.479
C 0.101 1.376 -0.000
H -1.646 0.420 -3.316
H -0.574 -1.337 -1.917
H 0.538 -3.199 -0.143
N 1.786 -0.272 2.645
H -0.944 -2.402 0.429
H 0.579 1.655 0.930
H -0.253 -0.442 2.303
O 1.555 0.787 3.213

OB(O)[C@@H]1CC[C@H]1B(O)O, C4H10B2O4:

Vibrational wavenumbers, cm⁻¹: 33, 73, 109, 136, 167, 185, 255, 365, 397, 421, 487, 535, 576, 579, 585, 632, 675, 729, 752, 786, 902, 933, 960, 981, 991, 1018, 1036, 1040, 1074, 1094, 1132, 1171, 1222, 1249, 1257, 1261, 1289, 1290, 1392, 1413, 1426, 1442, 1489, 1509, 3005, 3022, 3033, 3064, 3101, 3125, 3757, 3848, 3850, 3877
Zero-point energy: 423 kJ/mol
Entropy at 298.15 K (vibrations below 60 cm^-1 counted as 60): 419.9 J/(mol K)
Rotational constants (GHz): 1.886, 0.986, 0.673

20
OB(O)[C@@H]1CC[C@H]1B(O)O
H -0.612 0.633 -2.329
H 1.093 1.115 -2.314
B -0.974 1.730 0.294
H -1.141 -0.979 -0.249
H 0.344 -1.269 3.162
C 0.138 0.784 -0.283
H 1.590 -2.768 0.458
O -1.458 1.578 1.560
O -0.019 -0.842 2.382
B 0.433 -1.401 1.213
H 1.720 -1.090 -1.343
C 0.334 0.534 -1.797
H -1.050 0.840 2.027
O -1.493 2.721 -0.486
H -2.163 3.220 -0.013
H 0.268 -1.705 -2.161
C 0.646 -0.944 -1.480
O 1.312 -2.439 1.314
C -0.075 -0.765 -0.120
H 1.106 1.045 0.163